Computed reaction thermochemistry (isolated molecules, 298.15 K, machine-learned potential, ±0.8 kcal/mol)

reaction,type,ΔH (kcal/mol),ΔG (kcal/mol)
C=COCC(=C)CC#N + ClCl (chlorine) ⇌ C=COCC(=C)C(Cl)C#N + Cl (hydrogen chloride),chlorination of a saturated carbon,-23.2,-22.4
CC(=O)NC1CCCC(S(C)(=O)=O)C1 + C (methane) ⇌ CC (ethane) + CS(=O)(=O)C1CCCC(NC=O)C1,exchange of groups with methane,9.6,9.4
C=Cc1cncc(CN)c1 + O[N+](=O)[O-] (nitric acid) ⇌ C=Cc1cc(CN)cnc1[N+](=O)[O-] + O (water),nitration of the aromatic ring with nitric acid,-26.6,-25.2